Computed bonds broken and formed (gas phase, 298.15 K, bond dissociation enthalpies in kcal/mol, machine-learned potential, ±0.5 kcal/mol)

CC(=O)Nc1ccc(C(N)=O)cc1 + ClCl -> NC(=O)Cl + CC(=O)Nc1ccc(Cl)cc1: ΔH -22.0 kcal/mol
  broken: C-C in CC(=O)Nc1ccc(C(N)=O)cc1 102.0, Cl-Cl in ClCl 57.8
  formed: C-Cl in NC(=O)Cl 84.4, C-Cl in CC(=O)Nc1ccc(Cl)cc1 97.4

CCCC=CO + ClCl -> Cl + CC(Cl)CC=CO: ΔH -32.6 kcal/mol
  broken: H-C in CCCC=CO 99.2, Cl-Cl in ClCl 57.8
  formed: H-Cl in Cl 103.0, C-Cl in CC(Cl)CC=CO 86.6

NC(=O)CC#CCC(F)(F)F + [H][H] -> C#CCC(N)=O + CC(F)(F)F: ΔH -9.4 kcal/mol
  broken: C-C in NC(=O)CC#CCC(F)(F)F 126.2, H-H in [H][H] 104.1
  formed: C-H in C#CCC(N)=O 133.6, C-H in CC(F)(F)F 106.1